Enthalpies of isomers, calculated (gas phase, 298.15 K, ±1.4 kJ/mol):

C5H11N3OSi

{"isomer": "C[Si](C)(C)n1cc(O)nn1", "delta_h_relative_to_the_lowest_isomer_listed_kj_per_mol": 0}
{"isomer": "C[Si](C)(C)c1nc(N)no1", "delta_h_relative_to_the_lowest_isomer_listed_kj_per_mol": 44}
{"isomer": "N#CCCNC(=O)[C@H](N)[SiH3]", "delta_h_relative_to_the_lowest_isomer_listed_kj_per_mol": 83}
{"isomer": "C[Si](C)(C)CC(=O)N=[N+]=[N-]", "delta_h_relative_to_the_lowest_isomer_listed_kj_per_mol": 85}
{"isomer": "N#CC[C@H](N)C(=O)NC[SiH3]", "delta_h_relative_to_the_lowest_isomer_listed_kj_per_mol": 85}
{"isomer": "CC(=O)NC[C@](N)([SiH3])C#N", "delta_h_relative_to_the_lowest_isomer_listed_kj_per_mol": 89}
{"isomer": "C[Si](C)(CN)c1ncno1", "delta_h_relative_to_the_lowest_isomer_listed_kj_per_mol": 109}

C9H11NO4

{"isomer": "C=C(C)[C@H]1C(=O)NC(=O)[C@@H]1OC(C)=O", "delta_h_relative_to_the_lowest_isomer_listed_kj_per_mol": 0}
{"isomer": "C=C(C)[C@H]1C(=O)NC(=O)[C@H]1OC(C)=O", "delta_h_relative_to_the_lowest_isomer_listed_kj_per_mol": 1}